Reaction enthalpies from bond strengths, computed (isolated molecules, 298.15 K, bond dissociation enthalpies in kcal/mol, from a machine-learned potential, ±0.5 kcal/mol)

O=C(O)CCN[N+](=O)[O-] + N (ammonia) → NC(=O)O + CCN[N+](=O)[O-]
Broken: C-C in O=C(O)CCN[N+](=O)[O-] 94.5, N-H in N (ammonia) 107.2
Formed: C-N in NC(=O)O 104.0, C-H in CCN[N+](=O)[O-] 102.7
ΔH = 201.7 - 206.7 = -5.0 kcal/mol

O=C(O)CCOC(F)(F)F + Br (hydrogen bromide) → FC(F)(F)OCBr + CC(=O)O (acetic acid)
Broken: C-C in O=C(O)CCOC(F)(F)F 86.7, Br-H in Br (hydrogen bromide) 87.2
Formed: C-Br in FC(F)(F)OCBr 67.2, C-H in CC(=O)O (acetic acid) 98.6
ΔH = 173.9 - 165.8 = 8.1 kcal/mol